## Tautomeric equilibria (computed, isolated molecules, 298.15 K, ±0.02 eV)

| tautomer A | tautomer B | ΔH (A to B) (eV) | ΔG (A to B) (eV) |
| --- | --- | --- | --- |
| CSc1ccc2ccc(N)nc2c1 | CSc1ccc2ccc(=N)[nH]c2c1 | 0.414 | 0.411 |
| CSc1ccc2ccc(O)cc2n1 | CSc1ccc2ccc(=O)cc-2[nH]1 | 0.816 | 0.795 |
| CSc1ccc2ccc(O)cc2n1 | CSc1ccc2c(n1)CC(=O)C=C2 | 0.441 | 0.410 |
| CSc1ccc2ccc(O)nc2c1 | CSc1ccc2c(c1)=NC(=O)CC=2 | 1.417 | 1.385 |
| CSc1ccc2ccc(O)nc2c1 | CSc1ccc2ccc(=O)[nH]c2c1 | -0.103 | -0.110 |
| CSc1ccc2ccc(OC(C)=O)nc2c1 | C=C(O)Oc1ccc2ccc(SC)cc2n1 | 0.844 | 0.896 |